# Conformers, calculated (gas phase, atoms numbered as in the SMILES, hydrogens last, machine-learned potential, ±0.1 kcal/mol)

## CO[C@@H]1CCN[C@@H]2C[C@H](F)[C@H](Cl)[C@@H]21

| conformer | shape | relative energy (kcal/mol) |
| --- | --- | --- |
| 1 | C1-O2-C3-C4 -65°; O2 on C3 equatorial; C8 on C7 equatorial; C11 on C13 axial | 0.00 |
| 2 | C1-O2-C3-C4 -162°; O2 on C3 equatorial; C8 on C7 equatorial; C11 on C13 axial | 0.60 |
| 3 | C1-O2-C3-C4 -91°; O2 on C3 axial; C8 on C7 axial; C11 on C13 equatorial | 1.75 |
| 4 | C1-O2-C3-C4 -65°; O2 on C3 equatorial; C8 on C7 equatorial; C11 on C13 axial | 2.27 |

## CO[C@@H]1CCN[C@@H]2CCC[C@H]21

| conformer | shape | relative energy (kcal/mol) |
| --- | --- | --- |
| 1 | C1-O2-C3-C4 -74°; O2 on C3 equatorial; C8 on C7 equatorial; C10 on C11 equatorial | 0.00 |
| 2 | C1-O2-C3-C4 -152°; O2 on C3 equatorial; C8 on C7 equatorial; C10 on C11 equatorial | 0.68 |
| 3 | C1-O2-C3-C4 71°; O2 on C3 equatorial; C8 on C7 equatorial; C10 on C11 equatorial | 1.60 |
| 4 | C1-O2-C3-C4 71°; O2 on C3 equatorial; C8 on C7 equatorial; C10 on C11 equatorial | 2.30 |
| 5 | C1-O2-C3-C4 -78° | 5.92 |

## CO[C@@H]1CCN[C@H]2CCC[C@H]21

| conformer | shape | relative energy (kcal/mol) |
| --- | --- | --- |
| 1 | C1-O2-C3-C4 -74°; O2 on C3 axial; C8 on C7 equatorial; C10 on C11 axial | 0.00 |
| 2 | C1-O2-C3-C4 -158°; O2 on C3 axial; C8 on C7 equatorial; C10 on C11 axial | 0.15 |
| 3 | C1-O2-C3-C4 -73°; O2 on C3 equatorial; C8 on C7 axial; C10 on C11 equatorial | 1.72 |
| 4 | C1-O2-C3-C4 -79° | 3.27 |
| 5 | C1-O2-C3-C4 -166°; O2 on C3 equatorial; C8 on C7 axial; C10 on C11 equatorial | 4.10 |

## CO[C@@H]1CCNC[C@@H]1OC[C@@H]1c2[nH]ccc2C[C@@H](C)[C@H]1Br

| conformer | shape | relative energy (kcal/mol) |
| --- | --- | --- |
| 1 | C1-O2-C3-C4 -73°; C7-C8-O9-C10 154°; C8-O9-C10-C11 169°; O9-C10-C11-C12 -70°; O2 on C3 axial; O9 on C8 equatorial; hydrogen bond N13-H···O9 2.22 Å; hydrogen bond N13-H···O2 2.14 Å | 0.00 |
| 2 | C1-O2-C3-C4 -168°; C7-C8-O9-C10 178°; C8-O9-C10-C11 167°; O9-C10-C11-C12 -60°; O2 on C3 equatorial; O9 on C8 axial; hydrogen bond N13-H···O9 2.28 Å | 2.17 |
| 3 | C1-O2-C3-C4 -80°; C7-C8-O9-C10 154°; C8-O9-C10-C11 -88°; O9-C10-C11-C12 -66°; O2 on C3 axial; O9 on C8 equatorial; hydrogen bond N13-H···O9 2.19 Å | 3.67 |
| 4 | C1-O2-C3-C4 -159°; C7-C8-O9-C10 69°; C8-O9-C10-C11 175°; O9-C10-C11-C12 -65°; hydrogen bond N13-H···O9 2.18 Å | 7.76 |

## CO[C@@H]1CCNC[C@@H]1OC[C@H]1c2[nH]ccc2C[C@@H](C)[C@H]1Br

| conformer | shape | relative energy (kcal/mol) |
| --- | --- | --- |
| 1 | C1-O2-C3-C4 -69°; C7-C8-O9-C10 78°; C8-O9-C10-C11 75°; O9-C10-C11-C12 60°; hydrogen bond N13-H···O2 2.08 Å | 0.00 |
| 2 | C1-O2-C3-C4 -173°; C7-C8-O9-C10 -59°; C8-O9-C10-C11 -106°; O9-C10-C11-C12 -180°; O2 on C3 equatorial; O9 on C8 axial | 1.49 |
| 3 | C1-O2-C3-C4 -139°; C7-C8-O9-C10 60°; C8-O9-C10-C11 -171°; O9-C10-C11-C12 64°; hydrogen bond N13-H···O9 2.16 Å | 2.34 |
| 4 | C1-O2-C3-C4 -162°; C7-C8-O9-C10 152°; C8-O9-C10-C11 -180°; O9-C10-C11-C12 64°; hydrogen bond N13-H···O9 2.30 Å | 4.21 |
| 5 | C1-O2-C3-C4 -66°; C7-C8-O9-C10 152°; C8-O9-C10-C11 174°; O9-C10-C11-C12 66° | 4.24 |

## CO[C@@H]1CCNC[C@@H]1OC[C@H]1c2[nH]ccc2C[C@H](C)[C@@H]1Br

| conformer | shape | relative energy (kcal/mol) |
| --- | --- | --- |
| 1 | C1-O2-C3-C4 -82°; C7-C8-O9-C10 60°; C8-O9-C10-C11 -149°; O9-C10-C11-C12 63°; O2 on C3 axial; O9 on C8 equatorial; hydrogen bond N13-H···O9 2.29 Å; hydrogen bond N13-H···O2 2.15 Å | 0.00 |
| 2 | C1-O2-C3-C4 -161°; C7-C8-O9-C10 152°; C8-O9-C10-C11 172°; O9-C10-C11-C12 179°; O2 on C3 equatorial; O9 on C8 axial | 0.42 |
| 3 | C1-O2-C3-C4 -149°; C7-C8-O9-C10 -169°; C8-O9-C10-C11 -59°; O9-C10-C11-C12 166°; O2 on C3 equatorial; O9 on C8 axial | 0.64 |
| 4 | C1-O2-C3-C4 -68°; C7-C8-O9-C10 150°; C8-O9-C10-C11 -79°; O9-C10-C11-C12 177°; O2 on C3 equatorial; O9 on C8 axial | 1.41 |
| 5 | C1-O2-C3-C4 -166°; C7-C8-O9-C10 70°; C8-O9-C10-C11 161°; O9-C10-C11-C12 62°; O2 on C3 axial; O9 on C8 equatorial | 2.27 |